Conformers of C#CN1[C@H](C(C)=O)CCC[C@@H]1C(C)=O (computed, gas phase, atoms numbered as in the SMILES, hydrogens last, from a machine-learned potential, ±0.4 kJ/mol)

conformer	shape	ΔE (kJ/mol)
1	N3-C4-C5-C6 40°; C10-C11-C12-C13 -168°	0.00
2	N3-C4-C5-C6 63°; C10-C11-C12-C13 58°	5.87
3	N3-C4-C5-C6 131°; C10-C11-C12-C13 -87°	7.84
4	N3-C4-C5-C6 -100°; C10-C11-C12-C13 -169°	13.91